Electron affinities of radicals (calculated, gas phase, 298.15 K, machine-learned potential, ±2 kJ/mol)

radical	anion	electron affinity (kJ/mol)
[CH2]C(=O)c1ccc(Cc2ccccc2)cn1	[CH2-]C(=O)c1ccc(Cc2ccccc2)cn1	196.7
CC(=O)Oc1cc2ccc(C[O])cc2o1	CC(=O)Oc1cc2ccc(C[O-])cc2o1	220.5
CC(O)C[O]	CC(O)C[O-]	228.2
CC([O])CO	CC([O-])CO	235.6
[CH2]C(=O)Oc1cc2ccc(CO)cc2o1	[CH2-]C(=O)Oc1cc2ccc(CO)cc2o1	252.2
[O]Cc1cc(-c2ccccc2)n[nH]1	[O-]Cc1cc(-c2ccccc2)n[nH]1	262.5
OCC1=CC(c2ccccc2)=N[N]1	OCc1cc(-c2ccccc2)n[n-]1	307.8
N#CC([O])=CC(=O)CCCl	N#CC([O-])=CC(=O)CCCl	384.3